# Calculated heats of reaction (gas phase, 298.15 K, from a machine-learned potential, ±0.03 eV)

| reaction | type | ΔH (eV) |
| --- | --- | --- |
| 1-chloromethylnaphthalene (ClCc1cccc2ccccc12) + methane (C) → chloromethane (CCl) + 1-methylnaphthalene (Cc1cccc2ccccc12) | exchange of groups with methane | 0.126 |
| 1-chloromethylnaphthalene (ClCc1cccc2ccccc12) + nitric acid (O[N+](=O)[O-]) → O=[N+]([O-])c1cccc2c(CCl)cccc12 + water (O) | nitration of the aromatic ring with nitric acid | -1.141 |
| 1-chloromethylnaphthalene (ClCc1cccc2ccccc12) + chlorine (ClCl) → ClC(Cl)c1cccc2ccccc12 + hydrogen chloride (Cl) | chlorination of a saturated carbon | -1.084 |
| 1-chloromethylnaphthalene (ClCc1cccc2ccccc12) + water (O) → 1-hydroxymethylnaphthalene (OCc1cccc2ccccc12) + hydrogen chloride (Cl) | exchange of chlorine for hydroxyl | 0.249 |